Distorted molecules: calculated positions (Å) and forces (eV/Å, ±0.009); atoms in the order of the SMILES, hydrogens last

O=C[C@@H]1C(=O)NC(=O)[C@H]1Br

Energy above the relaxed shape: 0.61 eV

14
positions, forces
O -0.36 -1.98 -1.66 -0.01 0.02 0.04
C -1.08 -1.25 -1.04 -0.02 -0.02 -0.02
C -0.63 -0.48 0.20 -0.34 -0.31 -0.01
C -0.87 1.01 -0.05 -0.82 0.07 -0.12
O -1.92 1.54 -0.28 0.07 -0.02 0.01
N 0.36 1.63 0.01 -1.98 0.29 -0.27
C 1.32 0.75 0.28 9.26 2.45 0.49
O 2.58 1.11 0.34 -5.34 -1.65 -0.23
C 0.85 -0.61 0.49 -1.10 -0.90 0.11
Br 1.20 -1.16 2.31 0.00 0.03 -0.03
H -2.13 -1.08 -1.32 -0.01 0.00 -0.01
H -1.27 -0.79 1.03 -0.04 0.00 -0.01
H 0.48 2.61 -0.16 0.28 -0.07 0.05
H 1.34 -1.33 -0.15 0.05 0.11 -0.02

C[Si](C)(C)CN(C=O)CC#N

Energy above the relaxed shape: 0.44 eV

25
positions, forces
C 1.46 0.01 -1.64 -0.56 -0.71 0.29
Si 0.74 -0.90 -0.11 4.20 4.46 1.33
C 2.28 -1.44 0.91 -0.84 -0.31 -0.43
C -0.39 -2.15 -0.47 -2.24 -2.45 -0.71
C -0.04 0.46 1.06 -0.12 -0.75 -0.39
N -1.35 0.93 0.62 -0.16 0.07 0.14
C -2.46 0.78 1.40 0.01 0.06 -0.04
O -3.57 1.17 1.09 -0.04 -0.01 -0.01
C -1.48 1.64 -0.62 -0.02 0.02 0.02
C -0.54 2.76 -0.70 0.06 0.04 -0.02
N 0.24 3.61 -0.75 -0.05 -0.03 0.00
H 2.17 -0.65 -2.14 -0.01 0.01 -0.06
H 0.67 0.23 -2.36 0.04 0.07 -0.18
H 1.98 0.95 -1.43 -0.12 -0.11 0.26
H 2.83 -2.18 0.33 0.08 -0.06 0.06
H 2.97 -0.64 1.17 -0.23 0.12 -0.15
H 1.95 -1.92 1.83 0.09 -0.07 0.07
H -0.73 -2.64 0.43 -0.05 -0.06 -0.04
H 0.06 -2.90 -1.12 -0.07 -0.06 -0.01
H -1.27 -1.75 -0.98 -0.04 -0.08 -0.01
H -0.18 -0.03 2.02 -0.05 0.05 0.07
H 0.62 1.32 1.24 0.10 -0.20 -0.20
H -2.24 0.26 2.34 0.01 -0.01 0.01
H -1.30 0.98 -1.48 0.02 0.00 -0.02
H -2.51 2.00 -0.68 0.00 0.00 0.00

C[S@@](=O)C(=O)CN

Energy above the relaxed shape: 5.62 eV

14
positions, forces
C -0.91 1.57 -1.57 2.25 -9.67 -14.32
S -1.08 -0.03 -1.12 0.45 -7.59 -3.16
O -0.26 -1.04 -2.22 -2.16 3.46 3.22
C -0.26 -0.14 0.43 -5.80 8.02 3.01
O -0.87 0.71 1.25 2.78 -3.65 -2.71
C 0.79 -0.95 0.71 1.05 -7.48 0.92
N 1.40 -1.11 2.04 -3.94 0.72 2.48
H -1.20 2.10 -1.00 -7.56 11.84 12.68
H 0.05 1.69 -1.56 5.89 1.20 -1.01
H -1.39 1.69 -2.62 1.00 -0.25 2.01
H 0.20 -2.09 0.55 1.36 2.67 -0.06
H 1.49 -1.02 -0.10 0.50 0.10 -0.32
H 1.66 -0.17 2.22 1.38 1.43 0.49
H 0.51 -1.03 2.87 2.80 -0.79 -3.23

C=C/C=C/[C@@H](Cl)C=O

Energy above the relaxed shape: 0.46 eV

15
positions, forces
C 0.82 2.47 -1.73 1.96 1.43 -2.58
C 0.76 1.19 -1.48 0.33 -1.87 0.00
C -0.01 0.64 -0.39 -1.41 2.00 0.42
C -0.16 -0.62 -0.09 1.42 -2.63 -0.91
C -0.90 -1.17 1.04 -2.89 1.39 1.25
Cl -2.15 -2.40 0.48 0.39 0.23 -0.02
C -0.10 -1.90 2.06 -0.29 2.82 1.63
O 0.08 -1.46 3.18 -0.22 -0.74 -1.06
H 1.48 2.86 -2.60 -1.20 -0.62 1.49
H 0.32 3.19 -1.16 -0.62 0.86 0.70
H 1.30 0.47 -2.10 -0.07 0.18 0.10
H -0.65 1.34 0.16 0.57 -0.08 -0.14
H 0.38 -1.39 -0.69 -0.30 0.51 0.39
H -1.54 -0.37 1.57 1.19 -1.15 -0.79
H 0.35 -2.76 1.68 1.16 -2.32 -0.48

O=C1OC[C@@H](S)[C@@H]1c1ccccc1

Energy above the relaxed shape: 3.56 eV

23
positions, forces
O 0.47 1.23 2.58 0.59 3.36 0.61
C 0.18 0.15 2.26 -1.13 -1.20 -2.25
O 0.44 -0.87 3.01 -0.04 -3.75 0.70
C -0.02 -2.20 2.28 -0.84 7.41 -0.60
C -0.06 -1.62 0.89 -0.25 -6.31 -1.76
S -1.22 -2.81 -0.05 0.66 0.30 0.73
C -0.52 -0.32 0.89 -0.19 6.31 1.88
C -0.01 0.63 -0.28 -9.25 -2.57 -0.23
C -1.21 0.98 -1.21 0.94 -4.20 6.22
C -0.80 1.51 -2.32 -3.57 4.18 -5.03
C 0.43 2.02 -2.56 5.38 -0.04 1.21
C 1.52 1.77 -1.68 -0.96 -0.98 -0.65
C 1.22 0.91 -0.59 0.97 2.41 -1.50
H 0.65 -2.85 2.51 3.82 -3.81 0.93
H -0.93 -2.35 2.71 -2.55 -0.79 0.88
H 0.90 -1.71 0.43 0.44 -0.10 -0.16
H -0.93 -2.22 -1.19 -0.01 0.17 -0.78
H -1.63 -0.19 1.16 1.38 -0.16 -0.88
H -2.28 0.58 -0.92 2.39 1.21 -0.82
H -1.57 2.01 -3.01 0.82 -1.46 0.68
H 0.72 2.56 -3.43 -0.55 0.47 -0.75
H 2.58 2.04 -1.77 -0.92 0.32 -0.48
H 1.85 0.83 0.19 2.87 -0.76 2.05

C=C[C@@H](OC/C=C\[S@@](C)=O)P(C)C

Energy above the relaxed shape: 1.58 eV

30
positions, forces
C 1.89 1.10 -0.05 -0.01 -0.01 0.04
C 0.74 1.37 0.56 0.02 -0.02 0.03
C -0.59 0.84 0.12 -0.51 -0.20 0.67
O -1.33 0.33 1.23 0.13 -0.26 0.18
C -0.80 -0.91 1.71 -0.05 0.04 0.05
C -1.22 -2.01 0.79 0.01 0.01 0.00
C -0.41 -2.74 0.01 -0.01 -0.02 -0.01
S 1.34 -2.46 -0.08 0.00 0.02 0.00
C 1.80 -4.19 0.00 -0.01 -0.01 -0.01
O 1.61 -2.03 -1.48 0.00 0.00 0.00
P -1.73 2.08 -0.68 0.06 -0.93 0.94
C -0.52 2.33 -1.93 -3.72 5.36 -2.93
C -1.51 3.53 0.42 0.08 0.08 -0.17
H 2.82 1.54 0.29 0.00 0.00 0.01
H 1.93 0.43 -0.90 0.00 0.00 -0.01
H 0.72 2.02 1.43 0.00 0.00 0.02
H -0.43 0.06 -0.64 -0.05 0.03 -0.01
H 0.28 -0.85 1.81 0.00 0.00 0.00
H -1.24 -1.05 2.70 0.00 -0.03 0.01
H -2.29 -2.18 0.71 0.00 0.00 0.00
H -0.79 -3.47 -0.70 0.00 0.01 0.01
H 2.88 -4.24 -0.10 0.00 0.00 0.00
H 1.32 -4.72 -0.82 0.00 0.00 0.01
H 1.49 -4.60 0.96 0.01 0.00 0.00
H -1.13 3.42 -2.60 1.35 -2.60 1.69
H 0.34 2.88 -1.76 2.27 0.33 0.70
H -0.57 1.76 -2.79 0.40 -1.72 -1.18
H -1.86 3.28 1.42 0.00 -0.06 -0.04
H -2.12 4.35 0.04 0.01 0.00 0.00
H -0.47 3.87 0.47 0.00 0.00 0.02

N[C@H]1CC[C@@H](C2CCC2)CC1

Energy above the relaxed shape: 0.51 eV

30
positions, forces
N -2.57 0.99 1.97 -0.05 0.92 0.16
C -1.92 -0.31 2.02 1.16 0.10 -2.28
C -2.11 -1.02 0.61 0.25 1.87 0.70
C -1.27 -0.31 -0.45 -0.71 0.10 -1.02
C 0.21 -0.26 -0.07 -0.38 -0.58 -1.29
C 1.03 0.42 -1.20 -0.70 -1.38 1.82
C 1.11 -0.24 -2.55 0.10 -0.64 -0.75
C 2.58 0.21 -2.67 0.06 1.16 0.69
C 2.53 0.36 -1.09 1.62 -0.48 -0.41
C 0.37 0.40 1.26 -0.01 1.21 0.11
C -0.39 -0.25 2.38 -2.13 -1.16 -1.99
H -2.51 1.42 2.89 -0.05 -0.03 -0.48
H -2.12 1.62 1.30 -0.18 -0.36 0.42
H -2.47 -0.87 2.70 -0.65 -1.05 1.47
H -3.17 -0.96 0.35 0.01 -0.04 0.07
H -1.82 -2.04 0.65 0.23 -0.82 0.26
H -1.45 -0.83 -1.43 0.46 0.33 0.69
H -1.62 0.73 -0.64 0.13 -0.55 0.30
H 0.56 -1.31 0.01 0.05 0.25 -0.02
H 0.73 1.42 -1.27 -0.60 1.53 -0.24
H 1.03 -1.32 -2.48 0.22 -0.20 0.26
H 0.44 0.03 -3.33 -0.57 0.52 -0.52
H 3.30 -0.47 -3.08 0.20 -0.12 -0.20
H 2.68 1.23 -3.14 -0.17 -1.13 0.41
H 2.86 -0.59 -0.60 -0.19 0.81 -0.33
H 3.06 1.22 -0.67 -0.13 -0.33 0.07
H 1.40 0.38 1.52 1.15 0.16 0.23
H 0.11 1.48 1.17 0.06 -0.58 0.11
H -0.28 0.22 3.30 0.36 0.91 1.59
H -0.11 -1.29 2.46 0.45 -0.42 0.19

N#Cc1ccc([C@@H]2COC(=O)[C@H]2F)cc1

Energy above the relaxed shape: 0.58 eV

23
positions, forces
N 0.77 5.13 2.02 -0.63 -2.64 -1.19
C 0.55 4.05 1.58 0.74 2.34 1.23
C 0.32 2.70 1.15 -1.64 -0.26 0.45
C -0.95 2.07 1.46 2.49 0.21 -1.51
C -1.19 0.82 0.96 1.52 -0.47 -0.46
C -0.19 0.11 0.22 -1.45 1.09 1.25
C -0.46 -1.24 -0.27 -3.00 -2.27 0.83
C 0.52 -2.32 0.14 0.13 -0.77 2.52
O 0.39 -3.40 -0.77 -0.29 0.08 -0.62
C -0.20 -2.94 -1.90 -0.68 -2.00 -1.13
O -0.48 -3.66 -2.83 0.45 1.09 1.05
C -0.46 -1.47 -1.75 -1.57 0.24 -0.47
F -1.64 -1.09 -2.38 0.59 -0.30 0.42
C 1.01 0.70 -0.01 1.13 1.35 -0.40
C 1.27 2.01 0.41 -0.58 -0.15 0.53
H -1.68 2.61 1.97 -0.99 0.71 0.86
H -2.09 0.33 1.18 -1.04 -0.51 0.11
H -1.52 -1.59 0.08 1.82 0.68 -0.55
H 0.33 -2.75 1.19 0.29 0.83 -1.55
H 1.54 -1.97 0.09 0.43 0.20 0.11
H 0.31 -0.93 -2.19 1.35 0.89 -0.99
H 1.76 0.24 -0.61 0.33 -0.41 -0.16
H 2.19 2.51 0.23 0.61 0.07 -0.33